## Conformers (computed, gas phase, atoms numbered as in the SMILES, hydrogens last, ±0.1 kcal/mol)

### O[C@H](/C=C/Cl)c1ccc(C(F)(F)F)cc1

conformer,shape,relative energy (kcal/mol)
1,H16-O1-C2-C3 176°; O1-C2-C3-C4 -1°; O1-C2-C6-C7 56°; C8-C9-C10-F11 -61°,0.00
2,H16-O1-C2-C3 -175°; O1-C2-C3-C4 -131°; O1-C2-C6-C7 -142°; C8-C9-C10-F11 -88°,0.48
3,H16-O1-C2-C3 174°; O1-C2-C3-C4 120°; O1-C2-C6-C7 -143°; C8-C9-C10-F11 -27°,0.68
4,H16-O1-C2-C3 175°; O1-C2-C3-C4 121°; O1-C2-C6-C7 36°; C8-C9-C10-F11 -27°,0.70

### O[C@H](/C=C\Cl)c1ccc(C(F)(F)F)cc1

conformer,shape,relative energy (kcal/mol)
1,H16-O1-C2-C3 -61°; O1-C2-C3-C4 130°; O1-C2-C6-C7 10°; C8-C9-C10-F11 -17°,0.00
2,H16-O1-C2-C3 -60°; O1-C2-C3-C4 127°; O1-C2-C6-C7 -171°; C8-C9-C10-F11 7°,0.06
3,H16-O1-C2-C3 -180°; O1-C2-C3-C4 142°; O1-C2-C6-C7 33°; C8-C9-C10-F11 12°,0.34
4,H16-O1-C2-C3 180°; O1-C2-C3-C4 142°; O1-C2-C6-C7 37°; C8-C9-C10-F11 -30°,0.35
5,H16-O1-C2-C3 60°; O1-C2-C3-C4 -61°; O1-C2-C6-C7 162°; C8-C9-C10-F11 -151°,2.26

### CS(=O)(=O)[C@H]1CN[C@H](COc2nc(N)no2)C1

conformer,shape,relative energy (kcal/mol)
1,C1-S2-C5-C6 61°; N7-C8-C9-O10 66°; C8-C9-O10-C11 -179°; C9-O10-C11-N12 -2°; N12-C13-N14-H28 -163°,0.00
2,C1-S2-C5-C6 61°; N7-C8-C9-O10 -60°; C8-C9-O10-C11 -179°; C9-O10-C11-N12 1°; N12-C13-N14-H28 -163°,0.16
3,C1-S2-C5-C6 173°; N7-C8-C9-O10 -60°; C8-C9-O10-C11 -175°; C9-O10-C11-N12 2°; N12-C13-N14-H28 164°,0.19
4,C1-S2-C5-C6 173°; N7-C8-C9-O10 -61°; C8-C9-O10-C11 -102°; C9-O10-C11-N12 -4°; N12-C13-N14-H28 -31°,0.40
5,C1-S2-C5-C6 61°; N7-C8-C9-O10 62°; C8-C9-O10-C11 -94°; C9-O10-C11-N12 -2°; N12-C13-N14-H28 164°,1.44

### CS(=O)(=O)[C@H]1CN[C@@H](COc2nc(N)no2)C1

conformer,shape,relative energy (kcal/mol)
1,C1-S2-C5-C6 -56°; N7-C8-C9-O10 -66°; C8-C9-O10-C11 -179°; C9-O10-C11-N12 0°; N12-C13-N14-H28 -29°,0.00
2,C1-S2-C5-C6 61°; N7-C8-C9-O10 -55°; C8-C9-O10-C11 -81°; C9-O10-C11-N12 -3°; N12-C13-N14-H28 -30°,0.17
3,C1-S2-C5-C6 -175°; N7-C8-C9-O10 62°; C8-C9-O10-C11 179°; C9-O10-C11-N12 0°; N12-C13-N14-H28 29°,0.33
4,C1-S2-C5-C6 72°; N7-C8-C9-O10 61°; C8-C9-O10-C11 -178°; C9-O10-C11-N12 -1°; N12-C13-N14-H28 -29°,0.75
5,C1-S2-C5-C6 -59°; N7-C8-C9-O10 66°; C8-C9-O10-C11 -95°; C9-O10-C11-N12 0°; N12-C13-N14-H28 29°,1.84

### C[Si@](CF)(CS)[C@H]1NCC[C@@H]2C[C@@H](F)[C@@H](Oc3cnsc3Br)[C@H]2N1

conformer,shape,relative energy (kcal/mol)
1,C1-Si2-C3-F4 78°; C1-Si2-C5-S6 -178°; Si2-C5-S6-H32 14°; C1-Si2-C7-N8 -158°; C13-C15-O16-C17 -109°,0.00
2,C1-Si2-C3-F4 67°; C1-Si2-C5-S6 66°; Si2-C5-S6-H32 65°; C1-Si2-C7-N8 -179°; C13-C15-O16-C17 -111°,1.32
3,C1-Si2-C3-F4 -44°; C1-Si2-C5-S6 93°; Si2-C5-S6-H32 -12°; C1-Si2-C7-N8 71°; C13-C15-O16-C17 -105°,1.58
4,C1-Si2-C3-F4 -58°; C1-Si2-C5-S6 -52°; Si2-C5-S6-H32 67°; C1-Si2-C7-N8 -43°; C13-C15-O16-C17 -94°,2.27
5,C1-Si2-C3-F4 -56°; C1-Si2-C5-S6 -167°; Si2-C5-S6-H32 62°; C1-Si2-C7-N8 -49°; C13-C15-O16-C17 -152°,2.41

### CS(=O)(=O)CC(=O)c1conn1

conformer,shape,relative energy (kcal/mol)
1,C1-S2-C5-C6 -71°; S2-C5-C6-O7 82°; C5-C6-C8-C9 173°,0.00
2,C1-S2-C5-C6 60°; S2-C5-C6-O7 -94°; C5-C6-C8-C9 -12°,1.36
3,C1-S2-C5-C6 -115°; S2-C5-C6-O7 -105°; C5-C6-C8-C9 -175°,1.98
4,C1-S2-C5-C6 -163°; S2-C5-C6-O7 -92°; C5-C6-C8-C9 -169°,2.58
5,C1-S2-C5-C6 158°; S2-C5-C6-O7 -113°; C5-C6-C8-C9 -6°,3.77